# Reaction enthalpies from bond strengths, computed (isolated molecules, 298.15 K, bond dissociation enthalpies in kcal/mol, ±0.5 kcal/mol)

O=C(O)CCCC(F)(F)F + Br -> FC(F)(F)CCCBr + O=CO
Broken: C-C in O=C(O)CCCC(F)(F)F 93.1, Br-H in Br 87.2
Formed: C-Br in FC(F)(F)CCCBr 71.0, C-H in O=CO 98.4
ΔH = 180.3 - 169.4 = 10.9 kcal/mol